Reaction thermochemistry, computed (isolated molecules, 298.15 K, ±4 kJ/mol)

reaction: type | heat of reaction (kJ/mol) | ΔG (kJ/mol)
COCC1OC1c1ccc(OC)cc1 + O[N+](=O)[O-] ⇌ COCC1OC1c1ccc(OC)cc1[N+](=O)[O-] + O: nitration of the aromatic ring with nitric acid | -119.4 | -111.9
COc1ccc(C2OC2C(F)F)cc1 + O[N+](=O)[O-] ⇌ COc1ccc(C2OC2C(F)F)c([N+](=O)[O-])c1 + O: nitration of the aromatic ring with nitric acid | -119.4 | -111.7
COc1ccc(C2OC2CC(C)=O)cc1 + CN ⇌ CN=C(C)CC1OC1c1ccc(OC)cc1 + O: imine formation with methylamine | 0.0 | 3.5
COc1ccc(C2OC2S(C)(=O)=O)cc1 + O[N+](=O)[O-] ⇌ COc1ccc(C2OC2S(C)(=O)=O)cc1[N+](=O)[O-] + O: nitration of the aromatic ring with nitric acid | -100.4 | -94.1
COc1ccc(C2OC2S(C)=O)cc1 + ClCl ⇌ COc1ccc(C2OC2S(C)=O)c(Cl)c1 + Cl: chlorination of the aromatic ring | -119.1 | -116.0
CP(C)C1OC1CC(=O)O + C ⇌ CCC1OC1P(C)C + O=CO: exchange of groups with methane | 35.8 | 27.0
CP(C)C1OC1N + ClCl ⇌ CP(C)C1OC1(N)Cl + Cl: chlorination of a saturated carbon | -125.4 | -124.1
CP(C)C1OC1c1ccc(C#N)cc1 + O[N+](=O)[O-] ⇌ CP(C)C1OC1c1ccc(C#N)c([N+](=O)[O-])c1 + O: nitration of the aromatic ring with nitric acid | -94.4 | -87.1
CS(=O)(=O)C1OC1S + ClCl ⇌ O=S(=O)(CCl)C1OC1S + Cl: chlorination of a saturated carbon | -93.7 | -91.4
CSC1OC1C=O + ClCl ⇌ CSC1(Cl)OC1C=O + Cl: chlorination of a saturated carbon | -116.8 | -114.0
CSC1OC1S(C)(=O)=O + O ⇌ CSC(O)C(O)S(C)(=O)=O: opening of the epoxide with water | -110.4 | -61.7
CSC1OC1c1ccc([N+](=O)[O-])cc1 + O[N+](=O)[O-] ⇌ CSC1OC1c1ccc([N+](=O)[O-])c([N+](=O)[O-])c1 + O: nitration of the aromatic ring with nitric acid | -78.0 | -71.0